Enthalpies of homolysis of O=Cc1ccnc(C(=O)O)n1 (calculated, gas phase, 298.15 K, ±0.02 eV)

{"bond": "C-C", "radicals_formed": "[CH]=O (formyl radical) + O=C(O)c1n[c]ccn1", "enthalpy_of_homolysis_ev": 3.982}
{"bond": "C-C", "radicals_formed": "O=Cc1ccn[c]n1 + O=[C]O", "enthalpy_of_homolysis_ev": 4.271}
{"bond": "C-O", "radicals_formed": "O=[C]c1nccc(C=O)n1 + [OH] (hydroxyl radical)", "enthalpy_of_homolysis_ev": 4.754}
{"bond": "C-H", "radicals_formed": "O=[C]c1ccnc(C(=O)O)n1 + [H] (hydrogen atom)", "enthalpy_of_homolysis_ev": 4.099}
{"bond": "C-H", "radicals_formed": "O=Cc1[c]cnc(C(=O)O)n1 + [H] (hydrogen atom)", "enthalpy_of_homolysis_ev": 5.082}
{"bond": "C-H", "radicals_formed": "O=Cc1c[c]nc(C(=O)O)n1 + [H] (hydrogen atom)", "enthalpy_of_homolysis_ev": 4.720}
{"bond": "O-H", "radicals_formed": "[O]C(=O)c1nccc(C=O)n1 + [H] (hydrogen atom)", "enthalpy_of_homolysis_ev": 4.790}